Reaction enthalpies from bond strengths, computed (isolated molecules, 298.15 K, bond dissociation enthalpies in kJ/mol, machine-learned potential, ±1.9 kJ/mol)

CC(CN)CF + hydrogen chloride, Cl → CC(CF)C(N)Cl + hydrogen, [H][H]
Broken: C-H in CC(CN)CF 386.9, Cl-H in hydrogen chloride, Cl 431.1
Formed: C-Cl in CC(CF)C(N)Cl 348.4, H-H in hydrogen, [H][H] 435.4
ΔH = 818.0 - 783.8 = 34.2 kJ/mol

CC(CN)CN + hydrogen bromide, Br → bromomethane, CBr + NCCCN
Broken: C-C in CC(CN)CN 373.6, Br-H in hydrogen bromide, Br 364.7
Formed: C-Br in bromomethane, CBr 293.5, C-H in NCCCN 417.6
ΔH = 738.3 - 711.1 = 27.2 kJ/mol

CC(CN)CS + chloromethane, CCl → methylamine, CN + CC(CS)CCl
Broken: N-C in CC(CN)CS 362.7, C-Cl in chloromethane, CCl 349.7
Formed: N-C in methylamine, CN 352.4, C-Cl in CC(CS)CCl 360.6
ΔH = 712.4 - 713.0 = -0.6 kJ/mol

CC(CN)CS(C)(=O)=O + hydrogen, [H][H] → ammonia, N + CC(C)CS(C)(=O)=O
Broken: N-C in CC(CN)CS(C)(=O)=O 368.6, H-H in hydrogen, [H][H] 435.4
Formed: N-H in ammonia, N 448.6, C-H in CC(C)CS(C)(=O)=O 427.1
ΔH = 804.0 - 875.7 = -71.7 kJ/mol

CC(CN)S(C)=O + hydrogen sulfide, S → NCS + CCS(C)=O
Broken: C-C in CC(CN)S(C)=O 338.9, S-H in hydrogen sulfide, S 380.5
Formed: C-S in NCS 288.9, C-H in CCS(C)=O 411.1
ΔH = 719.4 - 700.0 = 19.4 kJ/mol

CC(CN)c1ccc(F)cc1 + hydrogen sulfide, S → NS + CC(C)c1ccc(F)cc1
Broken: N-C in CC(CN)c1ccc(F)cc1 362.2, S-H in hydrogen sulfide, S 380.5
Formed: N-S in NS 278.6, C-H in CC(C)c1ccc(F)cc1 424.9
ΔH = 742.7 - 703.5 = 39.2 kJ/mol

CC(CN)c1cccs1 + chlorine, ClCl → NCCl + CC(Cl)c1cccs1
Broken: C-C in CC(CN)c1cccs1 283.0, Cl-Cl in chlorine, ClCl 242.0
Formed: C-Cl in NCCl 342.8, C-Cl in CC(Cl)c1cccs1 287.8
ΔH = 525.0 - 630.6 = -105.6 kJ/mol